Conformers, computed (isolated molecules, atoms numbered as in the SMILES, hydrogens last, ±0.4 kJ/mol)

CSC(=O)CC1CC1:

{"conformer": "1", "shape": "C1-S2-C3-O4 1°; S2-C3-C5-C6 113°; C3-C5-C6-C7 -154°", "relative_energy_kj_per_mol": 0.00}
{"conformer": "2", "shape": "C1-S2-C3-O4 -2°; S2-C3-C5-C6 -88°; C3-C5-C6-C7 -148°", "relative_energy_kj_per_mol": 1.41}
{"conformer": "3", "shape": "C1-S2-C3-O4 -1°; S2-C3-C5-C6 -106°; C3-C5-C6-C7 -40°", "relative_energy_kj_per_mol": 4.03}

CSC(=O)CCCO:

{"conformer": "1", "shape": "C1-S2-C3-O4 -1°; S2-C3-C5-C6 -100°; C3-C5-C6-C7 -50°; C5-C6-C7-O8 -50°; C6-C7-O8-H18 80°; hydrogen bond O8-H···O4 2.14 Å", "relative_energy_kj_per_mol": 0.00}
{"conformer": "2", "shape": "C1-S2-C3-O4 -1°; S2-C3-C5-C6 -175°; C3-C5-C6-C7 82°; C5-C6-C7-O8 -52°; C6-C7-O8-H18 -39°; hydrogen bond O8-H···O4 2.14 Å", "relative_energy_kj_per_mol": 3.61}
{"conformer": "3", "shape": "C1-S2-C3-O4 -2°; S2-C3-C5-C6 -113°; C3-C5-C6-C7 57°; C5-C6-C7-O8 57°; C6-C7-O8-H18 -87°", "relative_energy_kj_per_mol": 4.15}
{"conformer": "4", "shape": "C1-S2-C3-O4 3°; S2-C3-C5-C6 -151°; C3-C5-C6-C7 68°; C5-C6-C7-O8 60°; C6-C7-O8-H18 -175°", "relative_energy_kj_per_mol": 4.86}

CSC(=O)CCF:

{"conformer": "1", "shape": "C1-S2-C3-O4 -1°; S2-C3-C5-C6 140°; C3-C5-C6-F7 -70°", "relative_energy_kj_per_mol": 0.00}
{"conformer": "2", "shape": "C1-S2-C3-O4 2°; S2-C3-C5-C6 -131°; C3-C5-C6-F7 69°", "relative_energy_kj_per_mol": 0.08}
{"conformer": "3", "shape": "C1-S2-C3-O4 1°; S2-C3-C5-C6 -137°; C3-C5-C6-F7 -177°", "relative_energy_kj_per_mol": 1.75}

CSC(=O)CCN:

{"conformer": "1", "shape": "C1-S2-C3-O4 -1°; S2-C3-C5-C6 173°; C3-C5-C6-N7 -65°; C5-C6-N7-H15 74°", "relative_energy_kj_per_mol": 0.00}
{"conformer": "2", "shape": "C1-S2-C3-O4 3°; S2-C3-C5-C6 -162°; C3-C5-C6-N7 63°; C5-C6-N7-H15 -63°", "relative_energy_kj_per_mol": 2.27}
{"conformer": "3", "shape": "C1-S2-C3-O4 2°; S2-C3-C5-C6 -146°; C3-C5-C6-N7 -176°; C5-C6-N7-H15 173°", "relative_energy_kj_per_mol": 5.93}
{"conformer": "4", "shape": "C1-S2-C3-O4 1°; S2-C3-C5-C6 108°; C3-C5-C6-N7 178°; C5-C6-N7-H15 -59°", "relative_energy_kj_per_mol": 5.94}

CSC(=O)CF:

{"conformer": "1", "shape": "C1-S2-C3-O4 0°; S2-C3-C5-F6 1°", "relative_energy_kj_per_mol": 0.00}
{"conformer": "2", "shape": "C1-S2-C3-O4 0°; S2-C3-C5-F6 -179°", "relative_energy_kj_per_mol": 9.14}

CSC(=O)CNC(C)=O:

{"conformer": "1", "shape": "C1-S2-C3-O4 0°; S2-C3-C5-N6 180°; C3-C5-N6-C7 179°; C5-N6-C7-C8 180°", "relative_energy_kj_per_mol": 0.00}
{"conformer": "2", "shape": "C1-S2-C3-O4 0°; S2-C3-C5-N6 178°; C3-C5-N6-C7 -175°; C5-N6-C7-C8 177°", "relative_energy_kj_per_mol": 0.14}
{"conformer": "3", "shape": "C1-S2-C3-O4 0°; S2-C3-C5-N6 -179°; C3-C5-N6-C7 -170°; C5-N6-C7-C8 175°", "relative_energy_kj_per_mol": 0.58}
{"conformer": "4", "shape": "C1-S2-C3-O4 0°; S2-C3-C5-N6 5°; C3-C5-N6-C7 -101°; C5-N6-C7-C8 180°", "relative_energy_kj_per_mol": 2.14}
{"conformer": "5", "shape": "C1-S2-C3-O4 2°; S2-C3-C5-N6 -163°; C3-C5-N6-C7 79°; C5-N6-C7-C8 -167°", "relative_energy_kj_per_mol": 3.49}